Enthalpies of isomers, computed (isolated molecules, 298.15 K)

C18H25FO (±0.3 kcal/mol)

isomer: relative enthalpy (kcal/mol)
C[C@H](c1ccc(F)cc1)[C@]1(C)CO[C@H]2CCCC[C@@H]2C1: 6.5
C[C@H](c1ccc(F)cc1)[C@]1(C)CO[C@@H]2CCCC[C@H]2C1: 0.0
C[C@H](c1ccc(F)cc1)[C@]1(C)CO[C@H]2CCCC[C@H]2C1: 4.2
C[C@H](c1ccc(F)cc1)[C@@]1(C)CO[C@H]2CCCC[C@H]2C1: 6.5

C9H13BO2S (±0.6 kcal/mol)

OB(O)CSCCc1ccccc1: 3.5
Cc1ccc(CSCB(O)O)cc1: 0.0
OB(O)[C@H]1CC[C@@H](c2cccs2)C1: 9.5
COc1ccc(BC[S@](C)=O)cc1: 109.4

C4H3F3O3 (±0.2 kcal/mol)

O=C(O)/C=C/OC(F)(F)F: 0.0
O=C(O)/C=C\OC(F)(F)F: 3.2

C14H21NS (±0.3 kcal/mol)

c1[nH]cc2c1CC[C@H]1CCCCCC[C@H]1S2: 0.0
c1[nH]cc2c1CC[C@H]1CCCCCC[C@@H]1S2: 2.4

C5H8FNO2 (±0.19 kcal/mol)

NC(=O)[C@H]1C[C@H]1OCF: 2.7
NC(=O)[C@H]1C[C@@H]1OCF: 0.0

C6H10BrNO2 (±0.2 kcal/mol)

CC(=O)N[C@H]1C[C@@H](Br)CO1: 0.0
CC(=O)N[C@H]1C[C@H](Br)CO1: 0.1

C12H11NS2 (±0.2 kcal/mol)

C=C[C@H](S)S/C=C/c1ccc(C#N)cc1: 0.0
C=C[C@H](S)S/C=C\c1ccc(C#N)cc1: 0.4

C16H17NO (±0.3 kcal/mol)

Nc1ccc(C/C(O)=C/Cc2ccccc2)cc1: 0.0
Nc1ccc(C/C(O)=C\Cc2ccccc2)cc1: 1.2